Geometry and vibrations (computed, isolated molecules, Å, at the energy minimum)

C#Cc1ccc(CC#N)s1, C8H5NS:

15
C8H5NS
C -0.8781 -2.6127 -0.9932
C 0.5029 0.0114 1.2120
C 0.2451 -1.3343 0.8496
C -1.2604 -3.6030 -1.5681
C 0.1045 2.4059 0.3724
C 1.0996 2.9538 -0.5560
H -0.8567 2.8707 0.1528
C 0.0096 0.9089 0.3067
H -1.5937 -4.4777 -2.0692
N 1.8834 3.3844 -1.2880
S -0.7720 0.1186 -1.0011
H 0.5449 -2.1948 1.4260
C -0.4435 -1.4384 -0.3329
H 0.3822 2.6990 1.3840
H 1.0323 0.3080 2.1051

Vibrational wavenumbers, cm⁻¹: 21, 67, 128, 137, 257, 280, 346, 391, 425, 473, 509, 564, 586, 613, 677, 692, 708, 759, 820, 896, 924, 940, 1052, 1158, 1174, 1225, 1272, 1337, 1375, 1470, 1504, 1582, 2166, 2299, 3065, 3114, 3213, 3235, 3461
Zero-point energy: 64.2 kcal/mol
Entropy at 298.15 K (vibrations below 60 cm^-1 counted as 60): 404.0 J/(mol K)
Rotational constants (GHz): 3.089, 0.641, 0.579

OCC1CCN(C(F)(F)F)CC1, C7H12F3NO:

24
C7H12F3NO
C 0.6298 -2.8381 -0.8030
C 0.8283 -1.0431 0.7685
H -0.0818 3.9936 1.7213
H -0.1275 0.9063 -1.7189
F 1.8706 -3.2306 -0.5134
O -0.1156 3.0365 1.7190
H -1.8297 0.9145 -1.2537
H 0.0904 -1.4215 1.4881
C -0.8401 0.5514 -0.9699
F 0.3810 -3.1607 -2.0732
H -1.6174 -1.3400 -0.2954
C 0.8791 0.4724 0.8311
H 1.6707 0.8278 0.1658
N 0.4742 -1.4650 -0.5924
H 1.1275 0.7879 1.8432
C -0.8481 -0.9672 -0.9845
H -1.0762 -1.3371 -1.9802
H -1.2165 0.7848 1.1257
H 0.3900 2.9282 -0.2939
H 1.7960 -1.4671 1.0207
H -1.3489 2.9996 0.0478
F -0.1932 -3.6135 -0.0527
C -0.3932 2.5963 0.3968
C -0.4493 1.0847 0.4032

Vibrational wavenumbers, cm⁻¹: 58, 71, 109, 154, 189, 218, 251, 259, 282, 321, 411, 434, 454, 465, 480, 550, 600, 603, 702, 785, 828, 838, 942, 972, 983, 1002, 1015, 1069, 1077, 1114, 1137, 1147, 1166, 1185, 1193, 1236, 1247, 1276, 1288, 1308, 1312, 1333, 1352, 1391, 1397, 1401, 1417, 1434, 1461, 1482, 1496, 1508, 1521, 1526, 2982, 2984, 2992, 3013, 3033, 3036, 3042, 3085, 3111, 3128, 3131, 3862
Zero-point energy: 124.2 kcal/mol
Entropy at 298.15 K (vibrations below 60 cm^-1 counted as 60): 439.8 J/(mol K)
Rotational constants (GHz): 2.345, 0.450, 0.415

CC1([N+](=O)[O-])CCNCC1, C6H12N2O2:

22
C6H12N2O2
H -1.5280 -2.2438 0.9970
H 0.7119 2.5015 -1.6082
H 1.1817 0.2213 1.8407
O 0.4883 -2.2876 -1.0423
C 1.2141 1.4213 0.0417
H -0.2703 1.1921 1.5617
H -0.3999 -1.7414 2.2730
N 0.7987 -1.5991 -0.0827
H 2.0321 0.8329 -0.3987
N 0.2551 1.8762 -0.9592
C -0.2394 -0.6001 0.4465
H 0.4507 0.1369 -2.1823
H -1.8099 -0.7431 1.8908
C -1.1006 -0.1246 -0.7162
H -0.9854 1.1273 -2.4555
C 0.4915 0.5768 1.0794
H -1.9050 0.4721 -0.2826
C -0.3168 0.7471 -1.6849
H 1.6570 2.2911 0.5243
C -1.0433 -1.3898 1.4678
H -1.5401 -0.9772 -1.2285
O 1.8578 -1.6897 0.5180

Vibrational wavenumbers, cm⁻¹: 40, 132, 188, 241, 253, 289, 334, 356, 400, 448, 448, 549, 552, 576, 742, 794, 816, 821, 877, 909, 917, 1007, 1013, 1035, 1053, 1077, 1177, 1178, 1188, 1190, 1213, 1298, 1309, 1332, 1361, 1371, 1384, 1403, 1422, 1432, 1462, 1480, 1488, 1499, 1507, 1513, 1522, 1598, 2964, 2965, 3045, 3057, 3062, 3094, 3095, 3127, 3128, 3132, 3135, 3541
Zero-point energy: 119.4 kcal/mol
Entropy at 298.15 K (vibrations below 60 cm^-1 counted as 60): 390.4 J/(mol K)
Rotational constants (GHz): 1.933, 1.182, 1.156

O=C(Cc1ccccn1)c1ccc2ccncc2c1, C16H12N2O:

31
C16H12N2O
N 2.6157 0.6887 0.3279
H 0.7614 -0.9036 0.5719
C -0.4285 1.1949 1.8924
N -0.7688 -3.7974 -1.7363
C 3.2938 1.0743 -0.7582
H 3.7956 2.6026 -2.1763
H -3.0129 0.9742 1.3459
H 0.8521 -2.9029 -0.8632
C -0.9524 -1.8344 -0.3430
H -2.5395 -4.5363 -2.5105
H 1.0555 3.5939 0.9825
C -2.4634 0.1766 0.8670
C -2.1197 -3.7539 -1.8933
C -0.3146 -0.8608 0.4597
C -3.0979 -0.7642 0.1047
C -2.3528 -1.7963 -0.5219
H 1.2638 1.8071 2.9826
O -1.0934 2.1077 2.3420
C 1.7053 2.9032 0.4628
C 3.2263 2.3523 -1.2935
H 1.3899 0.1339 2.4018
H -4.1704 -0.7311 -0.0328
C 1.0688 1.1406 2.1446
C 1.8373 1.5943 0.9274
C -2.9287 -2.8037 -1.3267
H 2.3281 4.2938 -1.0500
C 2.4112 3.2869 -0.6665
H -3.9973 -2.8245 -1.4918
H 3.9169 0.3181 -1.2178
C -0.2252 -2.8670 -0.9873
C -1.0561 0.1332 1.0561

Vibrational wavenumbers, cm⁻¹: 21, 34, 49, 83, 94, 139, 184, 206, 237, 306, 354, 361, 394, 410, 454, 472, 480, 488, 514, 553, 604, 632, 649, 657, 676, 730, 763, 791, 795, 802, 814, 862, 877, 880, 912, 929, 952, 964, 970, 985, 993, 1007, 1012, 1016, 1043, 1057, 1069, 1115, 1150, 1159, 1169, 1180, 1237, 1242, 1266, 1278, 1292, 1304, 1316, 1343, 1372, 1386, 1432, 1449, 1469, 1480, 1489, 1511, 1541, 1613, 1619, 1633, 1640, 1675, 1731, 3078, 3141, 3149, 3176, 3180, 3181, 3184, 3188, 3198, 3201, 3211, 3215
Zero-point energy: 152.2 kcal/mol
Entropy at 298.15 K (vibrations below 60 cm^-1 counted as 60): 506.5 J/(mol K)
Rotational constants (GHz): 0.654, 0.249, 0.199

O=Cc1cc(CO)nc(C(=O)O)n1, C7H6N2O4:

19
C7H6N2O4
H 0.4665 -3.2622 -0.3010
N -1.1524 -0.0478 -0.3088
N 0.8240 -1.3124 0.0465
C -1.1921 -2.4613 -0.6298
O -2.6271 2.1351 -0.4339
O -0.4196 -3.5506 -0.5701
C 2.9149 -0.3261 0.7232
C 1.4711 -0.1817 0.3629
O -2.3465 -2.4875 -0.9341
C -1.3040 2.3419 -0.0382
C 0.8469 1.0492 0.3586
O 3.6028 0.6149 1.0288
H 3.2976 -1.3571 0.6863
H -1.2711 2.7983 0.9564
H -2.7375 1.1848 -0.5724
H -0.8081 3.0338 -0.7261
C -0.5037 1.0690 0.0058
C -0.4580 -1.1829 -0.2729
H 1.3964 1.9425 0.6188

Vibrational wavenumbers, cm⁻¹: 31, 62, 89, 139, 153, 154, 160, 246, 277, 368, 398, 419, 437, 506, 547, 559, 638, 687, 695, 727, 747, 838, 907, 942, 966, 1016, 1018, 1034, 1123, 1172, 1194, 1230, 1271, 1331, 1339, 1377, 1388, 1438, 1468, 1473, 1507, 1594, 1642, 1772, 1858, 2992, 3012, 3040, 3212, 3677, 3718
Zero-point energy: 83.8 kcal/mol
Entropy at 298.15 K (vibrations below 60 cm^-1 counted as 60): 451.1 J/(mol K)
Rotational constants (GHz): 0.859, 0.712, 0.390

COc1ccc2c(C(C)C)coc2c1, C12H14O2:

28
C12H14O2
O -1.9383 2.8347 2.2670
O -1.3958 -1.5677 0.3134
C -1.8201 0.5740 1.3950
H 0.7237 -2.5681 -3.2130
H 3.7788 -0.9979 -1.7138
C -0.2384 2.3169 0.7545
C -3.0625 2.4398 3.0261
H -3.3695 3.3168 3.5857
C -1.3604 1.8816 1.4863
H -2.8076 1.6362 3.7197
H 1.3071 1.8115 -0.6329
H 1.5597 -0.3197 -2.5493
C 0.0147 0.1296 -0.1850
H 1.6978 -3.3051 -1.9352
H 3.0273 -1.8174 -0.3387
C 0.4357 -1.0410 -0.9241
H -2.6781 0.2086 1.9353
H 0.0630 3.3481 0.8655
C -1.1019 -0.2611 0.5468
H 2.4866 -2.4923 -3.2824
C 1.6269 -2.4543 -2.6149
H 2.9354 -0.0633 -0.4735
C -0.4475 -2.0074 -0.5817
C 2.9197 -0.9915 -1.0428
C 1.6197 -1.1465 -1.8343
H -0.5457 -3.0356 -0.8774
H -3.8807 2.1148 2.3805
C 0.4503 1.4566 -0.0769

Vibrational wavenumbers, cm⁻¹: 52, 64, 113, 126, 173, 221, 232, 242, 258, 271, 287, 336, 374, 433, 459, 466, 474, 557, 589, 630, 644, 663, 765, 770, 798, 816, 825, 839, 897, 932, 955, 961, 977, 1049, 1077, 1101, 1124, 1139, 1150, 1181, 1183, 1201, 1224, 1255, 1290, 1320, 1326, 1344, 1378, 1398, 1409, 1421, 1472, 1481, 1495, 1499, 1506, 1510, 1518, 1519, 1533, 1624, 1639, 1673, 3015, 3019, 3032, 3034, 3086, 3105, 3110, 3118, 3120, 3157, 3188, 3211, 3234, 3282
Zero-point energy: 147.2 kcal/mol
Entropy at 298.15 K (vibrations below 60 cm^-1 counted as 60): 465.7 J/(mol K)
Rotational constants (GHz): 1.824, 0.375, 0.322